Computed dissociation curves (gas phase, molecules kept rigid in the shapes that they have in contact, zero with the same shapes far apart, ±0.1 kcal/mol):

**CS[C@@H](C)C#N and hydrogen fluoride, F, N···H**

distance (Å): energy (kcal/mol)
- 1.41: -2.4
- 1.61: -7.9
- 1.81: -9.0
- 2.01: -8.4
- 2.21: -7.3
- 2.51: -5.6
- 2.81: -4.2
- 3.31: -2.7
- 3.81: -1.8
- 4.81: -0.9
- 5.81: -0.5
- 7.81: -0.3

**hydrogen chloride, Cl and acetamide, CC(N)=O, H···O**

- 1.27: -3.6
- 1.47: -9.5
- 1.67: -10.7
- 1.87: -10.1
- 2.07: -8.7
- 2.37: -6.5
- 2.67: -4.7
- 3.17: -2.6
- 3.67: -1.5
- 4.67: -0.6
- 5.67: -0.3
- 7.67: -0.1

**COCCOC and acetone, CC(C)=O, C···C**

- 3.10: -2.4
- 3.30: -4.5
- 3.50: -5.0
- 3.70: -4.7
- 3.90: -4.1
- 4.20: -3.2
- 4.50: -2.4
- 5.00: -1.4
- 5.50: -0.9
- 6.50: -0.3
- 7.50: -0.2
- 9.50: 0.0

**C[C@@](O)(F)C#N and 2-pyridone, O=c1cccc[nH]1, H···O**

- 1.28: -4.4
- 1.48: -13.2
- 1.68: -15.1
- 1.88: -14.1
- 2.08: -12.2
- 2.38: -9.3
- 2.68: -6.9
- 3.18: -4.2
- 3.68: -2.6
- 4.68: -1.2
- 5.68: -0.6
- 7.68: -0.2

**O=CCCF and furan, c1ccoc1, C···C**

- 2.97: -2.0
- 3.17: -4.1
- 3.37: -4.5
- 3.57: -4.3
- 3.77: -3.7
- 4.07: -2.9
- 4.37: -2.2
- 4.87: -1.3
- 5.37: -0.9
- 6.37: -0.4
- 7.37: -0.2
- 9.37: -0.1

**CCCCCCl and dimethyl ether, COC, Cl···C**

- 3.52: -2.5
- 3.72: -4.2
- 3.92: -4.6
- 4.12: -4.4
- 4.32: -3.9
- 4.62: -3.1
- 4.92: -2.5
- 5.42: -1.6
- 5.92: -1.1
- 6.92: -0.5
- 7.92: -0.3
- 9.92: -0.1